# Computed vibrations of COCC/N=C(\CCN)OC, C7H16N2O2 (isolated molecules, harmonic)

Vibrational wavenumbers, cm⁻¹: 25, 45, 62, 89, 98, 146, 160, 198, 215, 228, 251, 275, 297, 372, 388, 430, 486, 561, 609, 679, 761, 853, 871, 877, 923, 949, 1025, 1051, 1058, 1112, 1126, 1133, 1169, 1175, 1185, 1189, 1223, 1232, 1241, 1263, 1300, 1325, 1354, 1381, 1397, 1400, 1420, 1475, 1480, 1480, 1490, 1500, 1503, 1508, 1509, 1521, 1523, 1665, 1734, 2982, 2995, 3020, 3035, 3051, 3053, 3058, 3068, 3081, 3108, 3129, 3139, 3140, 3164, 3493, 3579
Zero-point energy: 628.6 kJ/mol
Entropy at 298.15 K (vibrations below 60 cm^-1 counted as 60): 482.8 J/(mol K)
Rotational constants (GHz): 1.336, 0.666, 0.563